# Electron affinities of radicals (computed, gas phase, 298.15 K, ±1.9 kJ/mol)

| radical | anion | electron affinity (kJ/mol) |
| --- | --- | --- |
| FC(F)C1=C[N]C=C1 | FC(F)c1cc[n-]c1 | 265 |